## Bond dissociation enthalpies, calculated (isolated molecules, 298.15 K, some bonds left out, from a machine-learned potential, ±0.02 eV)

### C=CC(=C)OC(C)=O

{"bond": "C-C", "radicals_formed": "vinyl radical ([CH]=C) + C=[C]OC(C)=O", "bond_dissociation_enthalpy_ev": 4.997}
{"bond": "C-O", "radicals_formed": "C=[C]C=C + CC([O])=O", "bond_dissociation_enthalpy_ev": 3.844}
{"bond": "C-O", "radicals_formed": "C=CC(=C)[O] + acetyl radical (C[C]=O)", "bond_dissociation_enthalpy_ev": 3.185}
{"bond": "C-C", "radicals_formed": "C=CC(=C)O[C]=O + methyl radical ([CH3])", "bond_dissociation_enthalpy_ev": 4.026}
{"bond": "C-H", "radicals_formed": "[CH]=CC(=C)OC(C)=O + hydrogen atom ([H])", "bond_dissociation_enthalpy_ev": 4.841}
{"bond": "C-H", "radicals_formed": "C=[C]C(=C)OC(C)=O + hydrogen atom ([H])", "bond_dissociation_enthalpy_ev": 4.503}
{"bond": "C-H", "radicals_formed": "[CH]=C(C=C)OC(C)=O + hydrogen atom ([H])", "bond_dissociation_enthalpy_ev": 4.898}
{"bond": "C-H", "radicals_formed": "[CH2]C(=O)OC(=C)C=C + hydrogen atom ([H])", "bond_dissociation_enthalpy_ev": 4.267}

### ON=C(S)c1nn[nH]n1

{"bond": "N-O", "radicals_formed": "hydroxyl radical ([OH]) + [N]=C(S)c1nn[nH]n1", "bond_dissociation_enthalpy_ev": 2.830}
{"bond": "C-C", "radicals_formed": "ON=[C]S + [c]1nn[nH]n1", "bond_dissociation_enthalpy_ev": 5.130}
{"bond": "O-H", "radicals_formed": "[O]N=C(S)c1nn[nH]n1 + hydrogen atom ([H])", "bond_dissociation_enthalpy_ev": 3.753}
{"bond": "S-H", "radicals_formed": "ON=C([S])c1nn[nH]n1 + hydrogen atom ([H])", "bond_dissociation_enthalpy_ev": 3.694}
{"bond": "N-H", "radicals_formed": "ON=C(S)C1=N[N]N=N1 + hydrogen atom ([H])", "bond_dissociation_enthalpy_ev": 4.581}

### C=CC(Br)CO

{"bond": "C-C", "radicals_formed": "vinyl radical ([CH]=C) + OC[CH]Br", "bond_dissociation_enthalpy_ev": 4.400}
{"bond": "C-Br", "radicals_formed": "C=C[CH]CO + bromine atom ([Br])", "bond_dissociation_enthalpy_ev": 2.577}
{"bond": "C-C", "radicals_formed": "C=C[CH]Br + [CH2]O", "bond_dissociation_enthalpy_ev": 3.216}
{"bond": "C-O", "radicals_formed": "[CH2]C(Br)C=C + hydroxyl radical ([OH])", "bond_dissociation_enthalpy_ev": 4.044}
{"bond": "C-H", "radicals_formed": "[CH]=CC(Br)CO + hydrogen atom ([H])", "bond_dissociation_enthalpy_ev": 4.846}
{"bond": "C-H", "radicals_formed": "C=[C]C(Br)CO + hydrogen atom ([H])", "bond_dissociation_enthalpy_ev": 4.675}
{"bond": "C-H", "radicals_formed": "C=C[C](Br)CO + hydrogen atom ([H])", "bond_dissociation_enthalpy_ev": 3.731}
{"bond": "O-H", "radicals_formed": "C=CC(Br)C[O] + hydrogen atom ([H])", "bond_dissociation_enthalpy_ev": 4.642}

### C1=C(c2ccccc2)CC1

{"bond": "C-C", "radicals_formed": "[C]1=CCC1 + phenyl radical ([c]1ccccc1)", "bond_dissociation_enthalpy_ev": 5.212}
{"bond": "C-H", "radicals_formed": "[C]1=C(c2ccccc2)CC1 + hydrogen atom ([H])", "bond_dissociation_enthalpy_ev": 4.838}
{"bond": "C-H", "radicals_formed": "[c]1ccccc1C1=CCC1 + hydrogen atom ([H])", "bond_dissociation_enthalpy_ev": 4.903}
{"bond": "C-H", "radicals_formed": "[c]1cccc(C2=CCC2)c1 + hydrogen atom ([H])", "bond_dissociation_enthalpy_ev": 4.878}
{"bond": "C-H", "radicals_formed": "[c]1ccc(C2=CCC2)cc1 + hydrogen atom ([H])", "bond_dissociation_enthalpy_ev": 4.894}
{"bond": "C-H", "radicals_formed": "[CH]1CC=C1c1ccccc1 + hydrogen atom ([H])", "bond_dissociation_enthalpy_ev": 3.992}
{"bond": "C-H", "radicals_formed": "[CH]1C=C(c2ccccc2)C1 + hydrogen atom ([H])", "bond_dissociation_enthalpy_ev": 3.735}

### CCNS(=O)(=O)CC(F)(F)F

{"bond": "C-C", "radicals_formed": "methyl radical ([CH3]) + [CH2]NS(=O)(=O)CC(F)(F)F", "bond_dissociation_enthalpy_ev": 3.720}
{"bond": "C-N", "radicals_formed": "ethyl radical ([CH2]C) + [NH]S(=O)(=O)CC(F)(F)F", "bond_dissociation_enthalpy_ev": 3.937}
{"bond": "N-S", "radicals_formed": "CC[NH] + O=[S](=O)CC(F)(F)F", "bond_dissociation_enthalpy_ev": 3.334}
{"bond": "C-S", "radicals_formed": "CCN[S](=O)=O + [CH2]C(F)(F)F", "bond_dissociation_enthalpy_ev": 3.053}
{"bond": "C-C", "radicals_formed": "[CH2]S(=O)(=O)NCC + F[C](F)F", "bond_dissociation_enthalpy_ev": 4.206}
{"bond": "C-F", "radicals_formed": "CCNS(=O)(=O)C[C](F)F + fluorine atom ([F])", "bond_dissociation_enthalpy_ev": 5.413}
{"bond": "C-H", "radicals_formed": "[CH2]CNS(=O)(=O)CC(F)(F)F + hydrogen atom ([H])", "bond_dissociation_enthalpy_ev": 4.440}
{"bond": "C-H", "radicals_formed": "C[CH]NS(=O)(=O)CC(F)(F)F + hydrogen atom ([H])", "bond_dissociation_enthalpy_ev": 4.086}
{"bond": "N-H", "radicals_formed": "CC[N]S(=O)(=O)CC(F)(F)F + hydrogen atom ([H])", "bond_dissociation_enthalpy_ev": 4.424}
{"bond": "C-H", "radicals_formed": "CCNS(=O)(=O)[CH]C(F)(F)F + hydrogen atom ([H])", "bond_dissociation_enthalpy_ev": 4.490}

### CC(=O)Oc1cocc1Cc1ccccc1

{"bond": "C-C", "radicals_formed": "methyl radical ([CH3]) + O=[C]Oc1cocc1Cc1ccccc1", "bond_dissociation_enthalpy_ev": 4.172}
{"bond": "C-O", "radicals_formed": "acetyl radical (C[C]=O) + [O]c1cocc1Cc1ccccc1", "bond_dissociation_enthalpy_ev": 3.116}
{"bond": "C-O", "radicals_formed": "CC([O])=O + [c]1cocc1Cc1ccccc1", "bond_dissociation_enthalpy_ev": 4.578}
{"bond": "C-C", "radicals_formed": "CC(=O)Oc1[c]coc1 + benzyl radical ([CH2]c1ccccc1)", "bond_dissociation_enthalpy_ev": 4.351}
{"bond": "C-C", "radicals_formed": "[CH2]c1cocc1OC(C)=O + phenyl radical ([c]1ccccc1)", "bond_dissociation_enthalpy_ev": 4.008}
{"bond": "C-H", "radicals_formed": "[CH2]C(=O)Oc1cocc1Cc1ccccc1 + hydrogen atom ([H])", "bond_dissociation_enthalpy_ev": 4.295}
{"bond": "C-H", "radicals_formed": "CC(=O)Oc1[c]occ1Cc1ccccc1 + hydrogen atom ([H])", "bond_dissociation_enthalpy_ev": 5.250}
{"bond": "C-H", "radicals_formed": "CC(=O)Oc1co[c]c1Cc1ccccc1 + hydrogen atom ([H])", "bond_dissociation_enthalpy_ev": 5.193}
{"bond": "C-H", "radicals_formed": "CC(=O)Oc1cocc1[CH]c1ccccc1 + hydrogen atom ([H])", "bond_dissociation_enthalpy_ev": 3.598}
{"bond": "C-H", "radicals_formed": "CC(=O)Oc1cocc1Cc1[c]cccc1 + hydrogen atom ([H])", "bond_dissociation_enthalpy_ev": 4.902}
{"bond": "C-H", "radicals_formed": "CC(=O)Oc1cocc1Cc1c[c]ccc1 + hydrogen atom ([H])", "bond_dissociation_enthalpy_ev": 4.877}
{"bond": "C-H", "radicals_formed": "CC(=O)Oc1cocc1Cc1cc[c]cc1 + hydrogen atom ([H])", "bond_dissociation_enthalpy_ev": 4.894}

### C=CN1CCC(O)CC1=O

{"bond": "C-N", "radicals_formed": "vinyl radical ([CH]=C) + O=C1CC(O)CC[N]1", "bond_dissociation_enthalpy_ev": 4.657}
{"bond": "C-O", "radicals_formed": "C=CN1CC[CH]CC1=O + hydroxyl radical ([OH])", "bond_dissociation_enthalpy_ev": 4.161}
{"bond": "C-H", "radicals_formed": "[CH]=CN1CCC(O)CC1=O + hydrogen atom ([H])", "bond_dissociation_enthalpy_ev": 4.856}
{"bond": "C-H", "radicals_formed": "C=[C]N1CCC(O)CC1=O + hydrogen atom ([H])", "bond_dissociation_enthalpy_ev": 4.858}
{"bond": "C-H", "radicals_formed": "C=CN1[CH]CC(O)CC1=O + hydrogen atom ([H])", "bond_dissociation_enthalpy_ev": 4.051}
{"bond": "C-H", "radicals_formed": "C=CN1C[CH]C(O)CC1=O + hydrogen atom ([H])", "bond_dissociation_enthalpy_ev": 4.368}
{"bond": "C-H", "radicals_formed": "C=CN1CC[C](O)CC1=O + hydrogen atom ([H])", "bond_dissociation_enthalpy_ev": 4.126}
{"bond": "O-H", "radicals_formed": "C=CN1CCC([O])CC1=O + hydrogen atom ([H])", "bond_dissociation_enthalpy_ev": 4.641}
{"bond": "C-H", "radicals_formed": "C=CN1CCC(O)[CH]C1=O + hydrogen atom ([H])", "bond_dissociation_enthalpy_ev": 4.123}